**Acidities of CC(=O)C=C(O)CCF (calculated, isolated molecules, 298.15 K, ±0.5 kcal/mol)**

ion formed: atom | deprotonation enthalpy (kcal/mol)
CC(=O)C=C([O-])CCF: O | 338.9